Computed conformers (isolated molecules, atoms numbered as in the SMILES, hydrogens last, ±0.004 eV)

**CC(=O)C[C@@H]1NC(=O)[C@@H]1CCl**

conformer: shape, relative energy (eV)
1: C1-C2-C4-C5 -176°; C2-C4-C5-N6 -65°; C7-C9-C10-Cl11 -174°, 0.000
2: C1-C2-C4-C5 -159°; C2-C4-C5-N6 -170°; C7-C9-C10-Cl11 -173°, 0.085
3: C1-C2-C4-C5 179°; C2-C4-C5-N6 -66°; C7-C9-C10-Cl11 -41°, 0.098

**CNc1cnc(C#N)c(N(C)CC(C)=O)c1**

1: C1-N2-C3-C4 168°; C6-C9-N10-C11 -164°; C9-N10-C12-C13 67°; N10-C12-C13-C14 -175°, 0.000
2: C1-N2-C3-C4 167°; C6-C9-N10-C11 64°; C9-N10-C12-C13 61°; N10-C12-C13-C14 40°, 0.018
3: C1-N2-C3-C4 169°; C6-C9-N10-C11 166°; C9-N10-C12-C13 154°; N10-C12-C13-C14 -44°, 0.022
4: C1-N2-C3-C4 168°; C6-C9-N10-C11 165°; C9-N10-C12-C13 155°; N10-C12-C13-C14 -48°, 0.022
5: C1-N2-C3-C4 -15°; C6-C9-N10-C11 163°; C9-N10-C12-C13 78°; N10-C12-C13-C14 -174°, 0.049

**COC(=O)[C@@H]1CC[C@@H](O)CCO1**

1: C1-O2-C3-O4 0°; O2-C3-C5-C6 -68°; C7-C8-O9-H22 173°, 0.000
2: C1-O2-C3-O4 0°; O2-C3-C5-C6 -69°; C7-C8-O9-H22 -56°, 0.001
3: C1-O2-C3-O4 -1°; O2-C3-C5-C6 111°; C7-C8-O9-H22 -57°, 0.028
4: C1-O2-C3-O4 -1°; O2-C3-C5-C6 108°; C7-C8-O9-H22 67°, 0.033

**COC(=O)/C=C(/O)CBr**

1: C1-O2-C3-O4 0°; O2-C3-C5-C6 -178°; C5-C6-O7-H14 -164°; C5-C6-C8-Br9 135°, 0.000
2: C1-O2-C3-O4 -1°; O2-C3-C5-C6 -177°; C5-C6-O7-H14 -3°; C5-C6-C8-Br9 103°, 0.042
3: C1-O2-C3-O4 0°; O2-C3-C5-C6 1°; C5-C6-O7-H14 -162°; C5-C6-C8-Br9 133°, 0.119
4: C1-O2-C3-O4 -1°; O2-C3-C5-C6 -1°; C5-C6-O7-H14 4°; C5-C6-C8-Br9 -98°, 0.124

**COC(=O)/C=C(\O)CBr**

1: C1-O2-C3-O4 0°; O2-C3-C5-C6 179°; C5-C6-O7-H14 -1°; C5-C6-C8-Br9 106°; hydrogen bond O7-H···O4 1.73 Å, 0.000
2: C1-O2-C3-O4 0°; O2-C3-C5-C6 -1°; C5-C6-O7-H14 -1°; C5-C6-C8-Br9 108°, 0.184
3: C1-O2-C3-O4 179°; O2-C3-C5-C6 180°; C5-C6-O7-H14 -1°; C5-C6-C8-Br9 105°; hydrogen bond O7-H···O4 1.66 Å, 0.279

**CCC(=O)O/N=C/C1CCC1**

1: C1-C2-C3-O4 0°; C2-C3-O5-N6 1°; C3-O5-N6-C7 -177°; N6-C7-C8-C9 131°, 0.000
2: C1-C2-C3-O4 7°; C2-C3-O5-N6 -179°; C3-O5-N6-C7 -180°; N6-C7-C8-C9 110°, 0.013